**Computed geometry (gas phase, Å, at the energy minimum)**

C=C[C@@H](N/C=C/Cl)[S@](C)=O, C6H10ClNOS

20
C=C[C@@H](N/C=C/Cl)[S@](C)=O C6H10ClNOS
H -0.6271 -2.4837 0.3333
O 2.5238 1.4564 -0.3074
H -0.0204 2.1848 -1.3116
Cl -0.5365 -4.2205 -1.2971
C 0.1730 2.6209 -0.3349
H -2.4075 0.0420 2.3410
C -0.9810 0.0932 0.7931
H -0.7416 2.7401 0.2406
C 0.3739 -1.7133 -1.3997
H -0.6791 -0.4031 2.8202
C -0.2445 -2.6389 -0.6611
H 0.7102 -1.9591 -2.3976
S 1.3250 1.5752 0.5647
H 0.9884 -0.7082 1.0305
N 0.6030 -0.3919 -1.0269
C 0.4404 -0.0360 0.3557
H -1.6847 0.3863 0.0235
H 0.6784 3.5779 -0.4369
H 1.4830 -0.0254 -1.3811
C -1.3766 -0.0966 2.0517

Rotational constants (GHz): 1.818, 0.457, 0.397

C=C[C@@H](N/C=C/Cl)c1ccc(F)cc1, C11H11ClFN

25
C=C[C@@H](N/C=C/Cl)c1ccc(F)cc1 C11H11ClFN
Cl 3.8413 -1.4709 1.6910
H -0.3398 1.1527 1.7561
H 3.3072 1.2005 1.0607
C -2.3410 -1.5500 1.5623
H 1.7832 -1.4199 0.4883
H -0.7076 2.3425 -3.5391
N 1.4940 1.3148 0.0358
H -0.8124 2.3300 -1.0933
C -1.0726 -1.3101 -0.4376
C -1.7618 -0.4175 2.1040
C -0.1577 1.6155 -2.9602
C -2.0155 -2.0149 0.3012
F -3.2450 -2.2274 2.2890
C -0.8203 0.2740 1.3500
C -0.4686 -0.1655 0.0770
H 1.8299 2.1557 -0.4050
C -0.2114 1.6041 -1.6302
C 2.5072 0.5949 0.6570
C 0.5203 0.6055 -0.7791
H -2.4890 -2.9066 -0.0815
H -2.0399 -0.0971 3.0970
C 2.5392 -0.7307 0.8243
H -0.8025 -1.6587 -1.4265
H 1.0275 -0.1108 -1.4400
H 0.4355 0.8900 -3.5013

Rotational constants (GHz): 0.632, 0.409, 0.281

C=C[C@@H](N/C=C\Cl)c1ccc(F)cc1, C11H11ClFN

25
C=C[C@@H](N/C=C\Cl)c1ccc(F)cc1 C11H11ClFN
H -0.4747 0.9748 -3.8302
C 0.0103 -1.2188 0.1840
H -1.0616 -1.3223 0.2863
H 2.3985 1.0934 -0.4302
H 3.8516 -0.9021 -0.0994
C 0.8161 -2.3378 0.3678
H -2.2618 0.6232 -0.0615
H -0.7331 1.6956 2.2147
H -2.4369 0.5842 3.5824
C -0.2955 1.2460 -0.3457
N -1.5706 1.2280 0.3592
C 0.5678 0.0230 -0.1088
C 2.7766 -0.9735 -0.0285
H 0.3966 -3.3049 0.6013
C 1.9541 0.1317 -0.2072
F 2.9708 -3.2659 0.4370
C -0.2086 0.7218 -2.8143
C 2.1854 -2.1918 0.2549
C -1.5458 1.1641 1.7367
Cl -3.7525 -0.3458 1.8081
C -0.5892 1.4981 -1.8022
H 0.2533 2.1145 0.0349
H 0.3761 -0.1738 -2.6566
C -2.4475 0.5507 2.5082
H -1.1793 2.3875 -1.9908

Rotational constants (GHz): 0.825, 0.363, 0.289

C=C[C@@H](N/C=C\Cl)c1ccco1, C9H10ClNO

22
C=C[C@@H](N/C=C\Cl)c1ccco1 C9H10ClNO
C 1.2147 0.7710 1.0096
H 3.1414 1.3783 2.0154
H 4.2233 -0.1483 0.0258
C 1.0492 -0.0187 -0.0804
H -0.0863 -0.1274 -1.8592
H 0.4333 1.2510 1.5725
H -1.2823 1.8217 -1.4050
C -1.3099 -2.7209 -0.6554
C 3.2056 0.0945 0.2675
O 2.2557 -0.4417 -0.5506
N -1.3777 0.0703 -0.2696
H 0.7300 -2.4762 -1.0810
Cl -2.8678 1.6317 1.8966
C -0.2153 -1.9947 -0.8659
H -2.2645 -2.2584 -0.4499
C -1.6299 1.4118 -0.4659
H -2.5413 3.2356 0.1441
H -1.2690 -3.7994 -0.6959
C -2.3013 2.2121 0.3671
C 2.6297 0.8416 1.2370
H -1.5719 -0.2459 0.6706
C -0.1657 -0.4880 -0.8274

Rotational constants (GHz): 1.100, 0.531, 0.403

C=C[C@@H](N/C=C\Cl)c1ccncc1, C10H11ClN2

24
C=C[C@@H](N/C=C\Cl)c1ccncc1 C10H11ClN2
C -0.5372 0.5695 3.1075
C 3.1234 1.4487 -1.1431
H 0.7196 -1.8429 -0.7008
C -0.0410 -0.1153 2.0803
C 1.9134 0.9536 -0.8688
H 3.4050 1.8240 -2.1102
H -3.8195 -0.3566 -1.6664
H 0.2720 -1.1469 2.1975
H -2.4362 0.9982 -0.1217
H 1.1720 0.9401 -1.6565
C -1.1407 -2.1769 -1.7298
C -0.7371 -0.3180 -0.2765
C -2.8098 -0.6649 -1.4273
C -0.2849 -1.4870 -0.8795
N 1.5272 0.3879 0.3318
C 0.1192 0.4598 0.7017
H -0.8078 -3.0865 -2.2129
H -0.6464 0.1191 4.0829
Cl 4.3669 1.4914 0.0585
H -0.2414 1.4955 0.7187
N -2.3865 -1.7875 -2.0130
C -2.0330 0.0959 -0.5623
H -0.8508 1.5991 2.9950
H 2.1537 0.5998 1.0951

Rotational constants (GHz): 1.123, 0.369, 0.303

C=C[C@@H](N/C=C/F)C(=O)OC, C7H10FNO2

21
C=C[C@@H](N/C=C/F)C(=O)OC C7H10FNO2
H -3.2994 2.1888 -0.1947
C 0.0644 -1.0493 0.9672
C -3.3370 1.2637 0.3733
O -1.5745 0.7737 -1.5095
F 4.3932 0.3036 -0.1288
H -0.4312 -0.8723 1.9127
O -2.0089 0.8235 0.6918
C 2.3015 0.1104 -1.1065
N 0.9271 -0.0893 -1.1424
H 0.4716 -3.0701 1.3557
H -3.8274 1.4152 1.3270
H -3.8509 0.5041 -0.2091
H 0.5881 0.9802 0.6290
C -1.2289 0.6076 -0.3679
C 0.5567 -2.2461 0.6631
H 0.4697 0.2778 -1.9622
C 0.1588 0.1477 0.0494
H 2.7338 -0.0018 1.0101
H 2.7815 0.2116 -2.0692
H 1.0557 -2.4153 -0.2804
C 3.0561 0.1363 -0.0087

Rotational constants (GHz): 2.153, 0.535, 0.488